Effects of one substituent (computed, gas phase, 298.15 K, from a machine-learned potential, ±2 kJ/mol)

**Bond dissociation enthalpy**

substituent: molecule; product; bond dissociation enthalpy (kJ/mol)
phenyl: CSCC(=O)NCc1ccccc1; CSCC([NH])=O + [CH2]c1ccccc1; 359.9
methoxycarbonyl: COC(=O)CNC(=O)CSC; [CH2]C(=O)OC + CSCC([NH])=O; 394.1
cyclopropyl: CSCC(=O)NCC1CC1; CSCC([NH])=O + [CH2]C1CC1; 399.6
carbamoyl: CSCC(=O)NCC(N)=O; CSCC([NH])=O + [CH2]C(N)=O; 400.2
methyl: CCNC(=O)CSC; [CH2]C + CSCC([NH])=O; 407.3
acetoxy: CSCC(=O)NCOC(C)=O; CSCC([NH])=O + [CH2]OC(C)=O; 412.3
benzyl: CSCC(=O)NCCc1ccccc1; CSCC([NH])=O + [CH2]Cc1ccccc1; 418.6
methylsulfonyl: CSCC(=O)NCS(C)(=O)=O; CSCC([NH])=O + [CH2]S(C)(=O)=O; 420.2

**Hydrolysis of the C(=O)-O bond with O**

substituent: molecule; product; reaction enthalpy (kJ/mol)
fluoro: CC(=O)OC(F)COc1ccccc1; CC(=O)O + OC(F)COc1ccccc1; -5.5
bromo: CC(=O)OC(Br)COc1ccccc1; CC(=O)O + OC(Br)COc1ccccc1; -0.1
acetyl: CC(=O)OC(COc1ccccc1)C(C)=O; CC(=O)C(O)COc1ccccc1 + CC(=O)O; 1.0
methylthio: CSC(COc1ccccc1)OC(C)=O; CC(=O)O + CSC(O)COc1ccccc1; 3.3
methoxymethyl: COCC(COc1ccccc1)OC(C)=O; CC(=O)O + COCC(O)COc1ccccc1; 4.3
methyl: CC(=O)OC(C)COc1ccccc1; CC(=O)O + CC(O)COc1ccccc1; 9.1
H: CC(=O)OCCOc1ccccc1; CC(=O)O + OCCOc1ccccc1; 9.9
isopropyl: CC(=O)OC(COc1ccccc1)C(C)C; CC(=O)O + CC(C)C(O)COc1ccccc1; 10.0

**Loss of hydrogen from the alcohol**

tert-butyl: CC(C)(C)CC(O)CS; CC(C)(C)CC(=O)CS + [H][H]; 63.9
isopropyl: CC(C)CC(O)CS; CC(C)CC(=O)CS + [H][H]; 65.9
cyclopropyl: OC(CS)CC1CC1; O=C(CS)CC1CC1 + [H][H]; 66.2
vinyl: C=CCC(O)CS; C=CCC(=O)CS + [H][H]; 71.0
aminomethyl: NCCC(O)CS; NCCC(=O)CS + [H][H]; 71.6
ethynyl: C#CCC(O)CS; C#CCC(=O)CS + [H][H]; 76.5
carbamoyl: NC(=O)CC(O)CS; NC(=O)CC(=O)CS + [H][H]; 77.1
nitrosooxy: O=NOCC(O)CS; O=NOCC(=O)CS + [H][H]; 77.4